# Enthalpies of isomers, calculated (isolated molecules, 298.15 K)

## C13H20N6O3S (±4 kJ/mol)

isomer: ΔH relative to the lowest isomer listed (kJ/mol)
NCCC[C@]1(NN)CCc2c[nH]c(NS(=O)(=O)c3ccno3)c21: 199.3
O=C(N[C@H]1CC[C@H]2COc3n[nH]nc3S[C@@H]2N1)[C@@H]1CCNCO1: 0.0

## C12H18N2O2S (±1.1 kJ/mol)

CS(=O)(=O)[C@H]1CCN[C@@H](Cc2ccncc2)C1: 0.0
CS(=O)(=O)[C@H]1CCN[C@H](Cc2ccncc2)C1: 10.5

## C5H9ClFN (±1.5 kJ/mol)

F[C@H]1CCC[C@@H](Cl)N1: 0.0
CN(/C=C\F)CCCl: 158.6
FC1CCN(Cl)CC1: 128.1
FN1CCC(Cl)CC1: 198.4
CN(/C=C/Cl)CCF: 149.7
CN(/C=C/CCl)CF: 113.1

## C7H12OS (±0.8 kJ/mol)

C1C[C@H]2CCSC[C@@H]2O1: 0.0
C1C[C@H]2CCSC[C@H]2O1: 7.9

## C12H23PS (±1 kJ/mol)

CP(C)[C@H]1SCCC[C@@H]2CCCC[C@@H]21: 0.3
CP(C)[C@H]1SCCC[C@H]2CCCC[C@@H]21: 13.5
CP(C)[C@H]1SCCC[C@@H]2CCCC[C@H]21: 0.0
CP(C)[C@H]1SCCC[C@H]2CCCC[C@H]21: 10.1

## C5H9NO3 (±0.8 kJ/mol)

O=N[C@H](CO)C[C@@H]1CO1: 0.0
O=N[C@H](CO)C[C@H]1CO1: 2.4